Geometry, calculated (gas phase, Å, at the energy minimum):

25
C9H10ClNO3S
O -2.47 0.11 0.64
C -1.34 -2.80 -2.22
O -0.76 -0.62 -3.53
O 0.95 -1.57 -2.02
C 2.55 0.51 1.55
H -1.18 1.80 -0.72
C 0.08 1.78 1.56
H -0.94 -3.41 -3.02
C -1.05 -0.28 -0.99
S -0.43 -1.30 -2.32
C -0.39 1.06 -0.81
C 1.73 0.46 0.42
H 3.51 0.02 1.55
C 2.11 1.20 2.67
C 0.49 1.10 0.42
H 0.19 1.28 -1.70
C 0.88 1.84 2.69
H -1.16 -3.26 -1.25
N -2.02 -0.77 -0.34
Cl 3.13 1.26 4.07
H -3.20 -0.38 1.04
H 0.57 2.37 3.57
H -0.89 2.27 1.57
H 2.05 -0.08 -0.45
H -2.39 -2.59 -2.37

Structure: CS(=O)(=O)/C(Cc1ccc(Cl)cc1)=N/O

31
C10H19ClSi
H -1.93 -2.53 -0.02
Si 0.46 1.28 0.50
H -1.08 -1.25 -2.01
H 2.33 -2.74 -0.80
C -0.98 -1.98 -0.01
H 0.26 0.68 -1.82
H 2.38 -0.40 -1.25
C 1.41 -2.17 -0.72
H -0.86 0.25 2.36
C -2.33 -0.05 -0.81
H 2.48 2.26 -0.57
H 0.37 -3.58 0.50
C 1.44 -0.86 -0.98
H -2.36 0.46 0.15
C 2.23 1.87 0.42
C 0.18 0.50 2.19
H -0.53 3.24 -0.65
C 0.17 -2.92 -0.35
H 2.39 2.68 1.14
H 0.78 -0.40 2.31
Cl -2.58 1.20 -2.07
H -0.11 -3.57 -1.18
H 0.48 1.21 2.96
C 0.23 0.04 -0.93
C -0.64 2.78 0.33
H -0.34 3.52 1.08
H -3.19 -0.72 -0.88
H 2.94 1.07 0.65
H -0.85 -1.59 1.00
C -1.04 -0.82 -1.01
H -1.70 2.57 0.48

Structure: C[Si](C)(C)[C@H]1C=CCC[C@H]1CCl